Electron affinities of radicals (computed, gas phase, 298.15 K, machine-learned potential, ±0.02 eV):

radical: anion; electron affinity (eV)
- C=CCOC(=O)[C](N)F: C=CCOC(=O)[C-](N)F; 1.234
- O=C([CH]c1cnsc1)c1ccc2nnccc2c1: O=C([CH-]c1cnsc1)c1ccc2nnccc2c1; 2.813